Computed geometry (isolated molecules, Å, at the energy minimum):

C=C[C@@H](Cc1ccc(C(F)(F)F)cc1)N=O, C11H10F3NO:

Rotational constants (GHz): 1.315, 0.220, 0.210

26
C=C[C@@H](Cc1ccc(C(F)(F)F)cc1)N=O C11H10F3NO
C 0.250 0.900 -2.895
C 0.934 1.633 -2.020
C 0.304 2.340 -0.866
C 0.807 1.822 0.493
C 0.336 0.418 0.744
C 1.139 -0.677 0.432
C 0.680 -1.973 0.628
C -0.595 -2.182 1.140
C -1.115 -3.578 1.303
F -0.133 -4.455 1.538
F -1.754 -3.998 0.201
F -1.986 -3.673 2.314
C -1.409 -1.100 1.457
C -0.941 0.191 1.258
N 0.727 3.776 -0.928
O -0.195 4.546 -0.833
H -0.823 0.785 -2.814
H 0.746 0.391 -3.708
H 2.009 1.741 -2.114
H -0.785 2.299 -0.911
H 1.896 1.873 0.510
H 0.431 2.486 1.274
H 2.132 -0.516 0.035
H 1.311 -2.817 0.389
H -2.395 -1.267 1.864
H -1.572 1.034 1.510

C=C[C@@H](Cc1ccc([N+](=O)[O-])cc1)N=O, C10H10N2O3:

Rotational constants (GHz): 1.519, 0.267, 0.252

25
C=C[C@@H](Cc1ccc([N+](=O)[O-])cc1)N=O C10H10N2O3
C 2.914 -0.124 0.331
C 2.334 -1.097 -0.368
C 1.252 -1.968 0.176
C -0.076 -1.810 -0.586
C -0.670 -0.450 -0.357
C -0.450 0.591 -1.259
C -0.961 1.860 -1.022
C -1.694 2.071 0.134
N -2.232 3.410 0.398
O -2.011 4.282 -0.429
O -2.867 3.572 1.430
C -1.937 1.060 1.051
C -1.418 -0.201 0.795
N 1.663 -3.394 -0.034
O 1.566 -4.066 0.961
H 2.629 0.077 1.355
H 3.682 0.497 -0.104
H 2.631 -1.290 -1.394
H 1.101 -1.808 1.245
H -0.766 -2.581 -0.240
H 0.104 -1.979 -1.649
H 0.127 0.409 -2.155
H -0.801 2.675 -1.709
H -2.519 1.268 1.935
H -1.600 -1.003 1.498